Calculated conformers (isolated molecules, atoms numbered as in the SMILES, hydrogens last, ±0.4 kJ/mol)

COc1cc([S@@](C)=O)[nH]n1

conformer: shape | relative energy (kJ/mol)
- 1: C1-O2-C3-C4 178°; C4-C5-S6-C7 72° | 0.00
- 2: C1-O2-C3-C4 -1°; C4-C5-S6-C7 73° | 11.71
- 3: C1-O2-C3-C4 179°; C4-C5-S6-C7 -60° | 13.77
- 4: C1-O2-C3-C4 -1°; C4-C5-S6-C7 -67° | 23.51

COc1cc([S@@](C)=O)n[nH]1

- 1: C1-O2-C3-C4 1°; C4-C5-S6-C7 -120° | 0.00
- 2: C1-O2-C3-C4 -1°; C4-C5-S6-C7 -129° | 0.09

COc1cc(S)[nH]n1

- 1: C1-O2-C3-C4 -180°; C4-C5-S6-H13 92° | 0.00
- 2: C1-O2-C3-C4 -179°; C4-C5-S6-H13 -1° | 8.13
- 3: C1-O2-C3-C4 -1°; C4-C5-S6-H13 2° | 20.16
- 4: C1-O2-C3-C4 -2°; C4-C5-S6-H13 180° | 21.18

COc1cc([N+](=O)[O-])n[nH]1

- 1: C1-O2-C3-C4 -1°; C4-C5-N6-O7 0° | 0.00
- 2: C1-O2-C3-C4 -179°; C4-C5-N6-O7 -179° | 14.17

COc1cc([Si](C)(C)C)[nH]n1

- 1: C1-O2-C3-C4 -180°; C4-C5-Si6-C7 0° | 0.00
- 2: C1-O2-C3-C4 1°; C4-C5-Si6-C7 -158° | 9.69

COc1cc[nH]n1

conformer: shape; relative energy (kJ/mol)
- 1: C1-O2-C3-C4 180°; 0.00
- 2: C1-O2-C3-C4 -1°; 11.02